## Calculated conformers (gas phase, atoms numbered as in the SMILES, hydrogens last, machine-learned potential, ±0.4 kJ/mol)

### CC[C@]1(N)[C@H](NC(C)=O)CN1C

{"conformer": "1", "shape": "C1-C2-C3-N4 55°; C2-C3-N4-H18 46°; C3-C5-N6-C7 103°; C5-N6-C7-C8 -178°", "delta_e_kj_per_mol": 0.00}
{"conformer": "2", "shape": "C1-C2-C3-N4 58°; C2-C3-N4-H18 -172°; C3-C5-N6-C7 104°; C5-N6-C7-C8 -177°", "delta_e_kj_per_mol": 2.48}
{"conformer": "3", "shape": "C1-C2-C3-N4 58°; C2-C3-N4-H18 -179°; C3-C5-N6-C7 113°; C5-N6-C7-C8 180°", "delta_e_kj_per_mol": 2.65}
{"conformer": "4", "shape": "C1-C2-C3-N4 -167°; C2-C3-N4-H18 -70°; C3-C5-N6-C7 85°; C5-N6-C7-C8 -177°", "delta_e_kj_per_mol": 8.37}

### CC[C@]1(N)[C@@H](NC(C)=O)CN1C

{"conformer": "1", "shape": "C1-C2-C3-N4 58°; C2-C3-N4-H18 140°; C3-C5-N6-C7 174°; C5-N6-C7-C8 175°", "delta_e_kj_per_mol": 0.00}
{"conformer": "2", "shape": "C1-C2-C3-N4 61°; C2-C3-N4-H18 54°; C3-C5-N6-C7 -109°; C5-N6-C7-C8 177°", "delta_e_kj_per_mol": 1.75}
{"conformer": "3", "shape": "C1-C2-C3-N4 -70°; C2-C3-N4-H18 48°; C3-C5-N6-C7 -177°; C5-N6-C7-C8 178°", "delta_e_kj_per_mol": 3.95}
{"conformer": "4", "shape": "C1-C2-C3-N4 173°; C2-C3-N4-H18 52°; C3-C5-N6-C7 -100°; C5-N6-C7-C8 177°", "delta_e_kj_per_mol": 4.49}

### CC[C@]1(N)C[C@H](C(C)(C)C)[C@@]1(/N=C\c1cc[nH]n1)Oc1nnsn1

{"conformer": "1", "shape": "C1-C2-C3-N4 67°; C2-C3-N4-H30 -176°; C5-C6-C7-C8 -173°; C6-C11-N12-C13 124°; N12-C13-C14-C15 129°", "delta_e_kj_per_mol": 0.00}
{"conformer": "2", "shape": "C1-C2-C3-N4 62°; C2-C3-N4-H30 64°; C5-C6-C7-C8 67°; C6-C11-N12-C13 163°; N12-C13-C14-C15 -131°", "delta_e_kj_per_mol": 3.45}
{"conformer": "3", "shape": "C1-C2-C3-N4 -48°; C2-C3-N4-H30 68°; C5-C6-C7-C8 -176°; C6-C11-N12-C13 154°; N12-C13-C14-C15 -134°", "delta_e_kj_per_mol": 3.62}
{"conformer": "4", "shape": "C1-C2-C3-N4 63°; C2-C3-N4-H30 -52°; C5-C6-C7-C8 -175°; C6-C11-N12-C13 161°; N12-C13-C14-C15 -135°", "delta_e_kj_per_mol": 13.31}
{"conformer": "5", "shape": "C1-C2-C3-N4 164°; C2-C3-N4-H30 62°; C5-C6-C7-C8 -176°; C6-C11-N12-C13 165°; N12-C13-C14-C15 -137°", "delta_e_kj_per_mol": 16.97}

### CC[C@]1(N)C[C@@H](C(C)(C)C)[C@]1(/N=C/c1cc[nH]n1)Oc1nnsn1

{"conformer": "1", "shape": "C1-C2-C3-N4 174°; C2-C3-N4-H30 59°; C5-C6-C7-C8 169°; C6-C11-N12-C13 -121°; N12-C13-C14-C15 -1°", "delta_e_kj_per_mol": 0.00}
{"conformer": "2", "shape": "C1-C2-C3-N4 174°; C2-C3-N4-H30 175°; C5-C6-C7-C8 169°; C6-C11-N12-C13 -120°; N12-C13-C14-C15 0°", "delta_e_kj_per_mol": 1.83}
{"conformer": "3", "shape": "C1-C2-C3-N4 60°; C2-C3-N4-H30 170°; C5-C6-C7-C8 -74°; C6-C11-N12-C13 -118°; N12-C13-C14-C15 -1°", "delta_e_kj_per_mol": 8.82}
{"conformer": "4", "shape": "C1-C2-C3-N4 178°; C2-C3-N4-H30 176°; C5-C6-C7-C8 -73°; C6-C11-N12-C13 -119°; N12-C13-C14-C15 1°", "delta_e_kj_per_mol": 14.36}

### CC[C@]1(N)C[C@@H](CO)S[C@H](C(=O)OC2CCCC2)S1

{"conformer": "1", "shape": "C1-C2-C3-N4 61°; C2-C3-N4-H25 -79°; C5-C6-C7-O8 -45°; C6-C7-O8-H32 -169°; S9-C10-C11-O12 123°; C2 on C3 equatorial; N4 on C3 axial; C7 on C6 axial; C11 on C10 equatorial", "delta_e_kj_per_mol": 0.00}
{"conformer": "2", "shape": "C1-C2-C3-N4 62°; C2-C3-N4-H25 64°; C5-C6-C7-O8 75°; C6-C7-O8-H32 -56°; S9-C10-C11-O12 133°; C2 on C3 equatorial; N4 on C3 axial; C7 on C6 axial; C11 on C10 equatorial; hydrogen bond O8-H···N4 1.85 Å", "delta_e_kj_per_mol": 2.36}
{"conformer": "3", "shape": "C1-C2-C3-N4 179°; C2-C3-N4-H25 -51°; C5-C6-C7-O8 76°; C6-C7-O8-H32 -56°; S9-C10-C11-O12 141°; C2 on C3 equatorial; N4 on C3 axial; C7 on C6 axial; C11 on C10 equatorial; hydrogen bond O8-H···N4 1.85 Å", "delta_e_kj_per_mol": 2.54}
{"conformer": "4", "shape": "C1-C2-C3-N4 64°; C2-C3-N4-H25 62°; C5-C6-C7-O8 71°; C6-C7-O8-H32 -66°; S9-C10-C11-O12 -23°", "delta_e_kj_per_mol": 4.50}
{"conformer": "5", "shape": "C1-C2-C3-N4 60°; C2-C3-N4-H25 -54°; C5-C6-C7-O8 75°; C6-C7-O8-H32 -57°; S9-C10-C11-O12 -11°; C2 on C3 equatorial; N4 on C3 axial; C7 on C6 axial; C11 on C10 equatorial; hydrogen bond O8-H···N4 1.85 Å", "delta_e_kj_per_mol": 5.63}

### CC[C@]1(N)C[C@@H](CO)S[C@@H](C(=O)OC2CCCC2)S1

{"conformer": "1", "shape": "C1-C2-C3-N4 -52°; C2-C3-N4-H25 -179°; C5-C6-C7-O8 -170°; C6-C7-O8-H32 -54°; S9-C10-C11-O12 12°; C2 on C3 axial; N4 on C3 equatorial; C7 on C6 equatorial; C11 on C10 equatorial", "delta_e_kj_per_mol": 0.00}
{"conformer": "2", "shape": "C1-C2-C3-N4 68°; C2-C3-N4-H25 60°; C5-C6-C7-O8 -63°; C6-C7-O8-H32 -76°; S9-C10-C11-O12 -125°; C2 on C3 axial; N4 on C3 equatorial; C7 on C6 equatorial; C11 on C10 equatorial", "delta_e_kj_per_mol": 9.56}
{"conformer": "3", "shape": "C1-C2-C3-N4 68°; C2-C3-N4-H25 60°; C5-C6-C7-O8 -63°; C6-C7-O8-H32 -77°; S9-C10-C11-O12 59°; C2 on C3 axial; N4 on C3 equatorial; C7 on C6 equatorial; C11 on C10 equatorial", "delta_e_kj_per_mol": 11.68}
{"conformer": "4", "shape": "C1-C2-C3-N4 -62°; C2-C3-N4-H25 170°; C5-C6-C7-O8 -65°; C6-C7-O8-H32 -72°; S9-C10-C11-O12 14°", "delta_e_kj_per_mol": 15.36}
{"conformer": "5", "shape": "C1-C2-C3-N4 -54°; C2-C3-N4-H25 -50°; C5-C6-C7-O8 55°; C6-C7-O8-H32 57°; S9-C10-C11-O12 24°; C2 on C3 axial; N4 on C3 equatorial; C7 on C6 equatorial; C11 on C10 equatorial", "delta_e_kj_per_mol": 18.18}